Bonds broken and formed (calculated, gas phase, 298.15 K, bond dissociation enthalpies in kJ/mol, machine-learned potential, ±2 kJ/mol)

C=COCC(F)(F)F + hydrogen peroxide (OO) -> OCC(F)(F)F + C=COO
Broken: C-O in C=COCC(F)(F)F 270.3, O-O in hydrogen peroxide (OO) 209.5
Formed: C-O in OCC(F)(F)F 397.9, O-O in C=COO 91.3
ΔH = 479.8 - 489.2 = -9.4 kJ/mol

C=COCC=O + hydrogen bromide (Br) -> O=CCBr + vinyl alcohol (C=CO)
Broken: C-O in C=COCC=O 235.9, Br-H in hydrogen bromide (Br) 364.7
Formed: C-Br in O=CCBr 256.4, O-H in vinyl alcohol (C=CO) 357.9
ΔH = 600.6 - 614.3 = -13.7 kJ/mol